Conformers (computed, gas phase, atoms numbered as in the SMILES, hydrogens last, machine-learned potential, ±0.4 kJ/mol)

**F[C@H]1CC[C@H]([C@@H]2CO2)CC1**

conformer: shape, energy above the lowest (kJ/mol)
1: C4-C5-C6-C7 143°; F1 on C2 equatorial; C6 on C5 equatorial, 0.00
2: C4-C5-C6-C7 18°; F1 on C2 equatorial; C6 on C5 equatorial, 2.79
3: C4-C5-C6-C7 -96°; F1 on C2 equatorial; C6 on C5 equatorial, 3.84
4: C4-C5-C6-C7 142°; F1 on C2 axial; C6 on C5 axial, 6.03
5: C4-C5-C6-C7 25°; F1 on C2 axial; C6 on C5 axial, 7.21

**F[C@H]1CC[C@H](CCl)CC1**

1: C4-C5-C6-Cl7 64°; F1 on C2 equatorial; C6 on C5 equatorial, 0.00
2: C4-C5-C6-Cl7 -63°; F1 on C2 equatorial; C6 on C5 equatorial, 0.64
3: C4-C5-C6-Cl7 64°; F1 on C2 axial; C6 on C5 axial, 5.46
4: C4-C5-C6-Cl7 -66°; F1 on C2 axial; C6 on C5 axial, 15.40
5: C4-C5-C6-Cl7 -66°, 21.20

**F[C@H]1CC[C@@H](Cc2ccccc2)CC1**

1: C4-C5-C6-C7 -64°; C5-C6-C7-C8 -75°; F1 on C2 axial; C6 on C5 equatorial, 0.00
2: C4-C5-C6-C7 -62°; C5-C6-C7-C8 -73°; F1 on C2 equatorial; C6 on C5 axial, 5.72
3: C4-C5-C6-C7 65°; C5-C6-C7-C8 90°; F1 on C2 equatorial; C6 on C5 axial, 20.77
4: C4-C5-C6-C7 65°; C5-C6-C7-C8 0°; F1 on C2 axial; C6 on C5 equatorial, 21.23
5: C4-C5-C6-C7 -170°; C5-C6-C7-C8 -110°, 24.67

**F[C@H]1CC[C@H](Cc2ccccc2)CC1**

1: C4-C5-C6-C7 174°; C5-C6-C7-C8 105°; F1 on C2 equatorial; C6 on C5 equatorial, 0.00
2: C4-C5-C6-C7 59°; C5-C6-C7-C8 71°, 23.88
3: C4-C5-C6-C7 -58°; C5-C6-C7-C8 86°, 26.30
4: C4-C5-C6-C7 -58°; C5-C6-C7-C8 90°, 26.60

**F[C@H]1CC[C@H](Oc2ccccc2)CC1**

1: C4-C5-O6-C7 76°; C5-O6-C7-C8 -175°; F1 on C2 equatorial; O6 on C5 equatorial, 0.00
2: C4-C5-O6-C7 -61°; C5-O6-C7-C8 93°; F1 on C2 equatorial; O6 on C5 equatorial, 14.62
3: C4-C5-O6-C7 161°; C5-O6-C7-C8 -1°, 20.39
4: C4-C5-O6-C7 165°; C5-O6-C7-C8 -4°, 21.84

**F[C@H]1CC[C@H]([SiH3])CC1**

1: F1 on C2 equatorial; Si6 on C5 equatorial, 0.00
2: F1 on C2 axial; Si6 on C5 axial, 5.73